Distorted molecules: calculated positions (Å) and forces (eV/Å, ±0.009); atoms in the order of the SMILES, hydrogens last

C=C[C@H](OC(=O)C[SiH3])S(C)(=O)=O:

Energy above the relaxed shape: 4.723 eV

atom x y z Fx Fy Fz
C1 3.438 -0.227 -0.803 1.902 -3.551 -3.044
C2 2.206 -0.590 -0.729 -4.261 -1.485 -1.655
C3 1.097 0.036 0.142 7.126 3.557 -3.870
O4 0.269 -0.820 0.379 -9.382 -6.533 1.122
C5 -0.454 -0.731 1.682 1.763 -2.470 -5.341
O6 0.097 -0.256 2.533 3.586 4.042 5.866
C7 -1.616 -1.434 1.691 -5.401 0.451 -0.129
Si8 -3.041 -0.067 0.989 -0.397 -9.979 -3.837
S9 0.553 1.637 -0.423 -1.418 1.877 -1.267
C10 0.007 1.093 -2.065 0.041 4.728 -0.597
O11 1.647 2.637 -0.558 -2.117 -2.370 0.385
O12 -0.660 1.972 0.368 1.756 -0.564 -0.979
H13 3.964 0.420 -0.256 1.416 2.733 2.070
H14 4.055 -0.890 -1.474 -0.444 1.017 0.650
H15 1.788 -1.463 -1.456 0.981 2.162 1.916
H16 1.497 0.309 0.994 3.012 1.930 4.522
H17 -1.919 -1.713 2.687 -0.011 0.480 0.537
H18 -1.705 -2.330 1.164 0.177 -0.940 -1.615
H19 -3.192 0.885 1.735 -0.533 6.865 4.848
H20 -2.919 0.010 -0.461 0.204 0.434 -0.137
H21 -4.403 -0.972 1.234 1.680 1.143 -0.377
H22 -0.733 0.373 -2.085 -1.026 -1.962 0.561
H23 0.907 0.895 -2.631 -0.068 -0.158 -0.223
H24 -0.568 2.020 -2.494 1.413 -1.403 0.594

N#CCC=C=CO:

Energy above the relaxed shape: 0.861 eV

atom x y z Fx Fy Fz
N1 3.280 1.043 0.594 -8.137 0.553 -3.856
C2 2.133 1.121 0.050 12.693 -0.836 5.898
C3 0.903 1.193 -0.497 -3.871 0.282 -1.803
C4 -0.156 0.684 0.454 -0.341 -0.087 0.008
C5 -0.957 -0.309 0.163 0.017 0.012 -0.003
C6 -1.760 -1.300 -0.135 0.029 -0.032 0.033
O7 -1.531 -2.622 0.128 -0.019 0.039 -0.025
H8 0.893 0.615 -1.418 -0.201 -0.006 -0.141
H9 0.710 2.237 -0.751 -0.208 0.065 -0.121
H10 -0.229 1.190 1.410 0.036 0.017 0.005
H11 -2.707 -1.143 -0.628 -0.012 -0.003 0.000
H12 -0.686 -2.704 0.578 0.012 -0.004 0.006